Computed electron affinities of radicals (isolated molecules, 298.15 K, ±0.5 kcal/mol):

{"radical": "C=CCCC[C](Br)S(C)(=O)=O", "anion": "C=CCCC[C-](Br)S(C)(=O)=O", "electron_affinity_kcal_per_mol": 53.9}
{"radical": "[CH2]S(=O)(=O)C(Br)CCCC=C", "anion": "C=CCCCC(Br)S([CH2-])(=O)=O", "electron_affinity_kcal_per_mol": 60.3}